## Conformers (calculated, isolated molecules, atoms numbered as in the SMILES, hydrogens last, ±0.4 kJ/mol)

### CC(=O)C/C=N\OC(=O)C[S@@](C)=O

conformer: shape, energy above the lowest (kJ/mol)
1: C1-C2-C4-C5 175°; C2-C4-C5-N6 85°; C5-N6-O7-C8 -141°; N6-O7-C8-O9 3°; O7-C8-C10-S11 -74°, 0.00
2: C1-C2-C4-C5 -161°; C2-C4-C5-N6 130°; C5-N6-O7-C8 -126°; N6-O7-C8-O9 2°; O7-C8-C10-S11 -93°, 2.97
3: C1-C2-C4-C5 167°; C2-C4-C5-N6 -76°; C5-N6-O7-C8 -127°; N6-O7-C8-O9 6°; O7-C8-C10-S11 -91°, 3.41
4: C1-C2-C4-C5 144°; C2-C4-C5-N6 -138°; C5-N6-O7-C8 131°; N6-O7-C8-O9 173°; O7-C8-C10-S11 -87°, 4.94
5: C1-C2-C4-C5 -80°; C2-C4-C5-N6 118°; C5-N6-O7-C8 -113°; N6-O7-C8-O9 9°; O7-C8-C10-S11 -97°, 5.17

### CN[C@@H]1CNC[C@@H]2CCC[C@H](C[C@@H]3CC[C@@H]4NCS[C@H]4CC3)[C@H]21

1: C1-N2-C3-C4 -67°; C10-C11-C12-C13 55°; C11-C12-C13-C14 -180°, 0.00
2: C1-N2-C3-C4 69°; C10-C11-C12-C13 85°; C11-C12-C13-C14 -158°; N2 on C3 equatorial; C8 on C7 equatorial; C11 on C23 equatorial; C6 on C7 equatorial; C12 on C11 equatorial; C3 on C23 equatorial, 1.48
3: C1-N2-C3-C4 -164°; C10-C11-C12-C13 80°; C11-C12-C13-C14 -163°, 4.63
4: C1-N2-C3-C4 -163°; C10-C11-C12-C13 130°; C11-C12-C13-C14 -70°, 6.54
5: C1-N2-C3-C4 57°; C10-C11-C12-C13 51°; C11-C12-C13-C14 -180°, 9.01

### CN[C@@H]1CNC[C@H]2CCC[C@@H](C[C@@H]3CC[C@@H]4SCN[C@@H]4CC3)[C@H]21

1: C1-N2-C3-C4 -68°; C10-C11-C12-C13 175°; C11-C12-C13-C14 -171°; N2 on C3 equatorial; C8 on C7 axial; C11 on C23 equatorial; C6 on C7 equatorial; C12 on C11 equatorial; C3 on C23 axial, 0.00
2: C1-N2-C3-C4 -72°; C10-C11-C12-C13 -74°; C11-C12-C13-C14 -58°; N2 on C3 equatorial; C8 on C7 axial; C11 on C23 equatorial; C6 on C7 equatorial; C12 on C11 equatorial; C3 on C23 axial, 3.71
3: C1-N2-C3-C4 -72°; C10-C11-C12-C13 -58°; C11-C12-C13-C14 -65°, 18.87
4: C1-N2-C3-C4 -138°; C10-C11-C12-C13 -125°; C11-C12-C13-C14 -63°; N2 on C3 equatorial; C8 on C7 axial; C11 on C23 equatorial; C6 on C7 equatorial; C12 on C11 equatorial; C3 on C23 axial, 20.40
5: C1-N2-C3-C4 -160°; C10-C11-C12-C13 -71°; C11-C12-C13-C14 -76°, 22.59

### COCc1ccc(-c2ccc(C)cc2)o1

1: C1-O2-C3-C4 -66°; O2-C3-C4-C5 112°; C6-C7-C8-C9 -173°, 0.00
2: C1-O2-C3-C4 -66°; O2-C3-C4-C5 110°; C6-C7-C8-C9 1°, 0.02
3: C1-O2-C3-C4 -63°; O2-C3-C4-C5 -83°; C6-C7-C8-C9 -178°, 1.29
4: C1-O2-C3-C4 64°; O2-C3-C4-C5 83°; C6-C7-C8-C9 174°, 1.36
5: C1-O2-C3-C4 180°; O2-C3-C4-C5 0°; C6-C7-C8-C9 0°, 4.94

### OCCCSCBr

1: H8-O1-C2-C3 67°; O1-C2-C3-C4 -77°; C2-C3-C4-S5 58°; C3-C4-S5-C6 57°; C4-S5-C6-Br7 62°, 0.00
2: H8-O1-C2-C3 84°; O1-C2-C3-C4 -52°; C2-C3-C4-S5 -49°; C3-C4-S5-C6 -56°; C4-S5-C6-Br7 -63°, 3.26
3: H8-O1-C2-C3 171°; O1-C2-C3-C4 -59°; C2-C3-C4-S5 -57°; C3-C4-S5-C6 -70°; C4-S5-C6-Br7 87°, 4.19
4: H8-O1-C2-C3 -180°; O1-C2-C3-C4 -61°; C2-C3-C4-S5 -180°; C3-C4-S5-C6 -176°; C4-S5-C6-Br7 -70°, 5.59
5: H8-O1-C2-C3 -168°; O1-C2-C3-C4 64°; C2-C3-C4-S5 72°; C3-C4-S5-C6 -174°; C4-S5-C6-Br7 70°, 6.09

### C=CC/C=C/C=C/C=C/Br

1: C1-C2-C3-C4 -117°; C2-C3-C4-C5 -117°; C4-C5-C6-C7 180°; C6-C7-C8-C9 180°, 0.00
2: C1-C2-C3-C4 -10°; C2-C3-C4-C5 116°; C4-C5-C6-C7 180°; C6-C7-C8-C9 180°, 0.59
3: C1-C2-C3-C4 116°; C2-C3-C4-C5 -9°; C4-C5-C6-C7 -180°; C6-C7-C8-C9 -180°, 0.78
4: C1-C2-C3-C4 120°; C2-C3-C4-C5 -119°; C4-C5-C6-C7 -179°; C6-C7-C8-C9 -180°, 2.09
5: C1-C2-C3-C4 117°; C2-C3-C4-C5 116°; C4-C5-C6-C7 180°; C6-C7-C8-C9 -32°, 12.92